Conformers (calculated, gas phase, atoms numbered as in the SMILES, hydrogens last, from a machine-learned potential, ±0.1 kcal/mol)

C=C[C@H](O)CC(=C)C[C@H](c1nc(F)nn1C(F)(F)F)N(O)C(C)C

conformer	shape	ΔE (kcal/mol)
1	C1-C2-C3-O4 3°; C2-C3-O4-H29 -79°; C2-C3-C5-C6 -175°; C3-C5-C6-C7 102°; C5-C6-C8-C9 -72°; hydrogen bond O4-H···N11 1.97 Å	0.00
2	C1-C2-C3-O4 -118°; C2-C3-O4-H29 50°; C2-C3-C5-C6 56°; C3-C5-C6-C7 -94°; C5-C6-C8-C9 -95°	0.17
3	C1-C2-C3-O4 -129°; C2-C3-O4-H29 -166°; C2-C3-C5-C6 180°; C3-C5-C6-C7 -99°; C5-C6-C8-C9 96°; hydrogen bond O21-H···N11 2.01 Å	0.80
4	C1-C2-C3-O4 11°; C2-C3-O4-H29 54°; C2-C3-C5-C6 -168°; C3-C5-C6-C7 -3°; C5-C6-C8-C9 61°	2.41
5	C1-C2-C3-O4 -124°; C2-C3-O4-H29 54°; C2-C3-C5-C6 -62°; C3-C5-C6-C7 -81°; C5-C6-C8-C9 -164°	2.88

C=C[C@H](O)CC(=C)C[C@@H](c1nc(F)nn1C(F)(F)F)N(O)C(C)C

conformer	shape	ΔE (kcal/mol)
1	C1-C2-C3-O4 4°; C2-C3-O4-H29 -159°; C2-C3-C5-C6 -179°; C3-C5-C6-C7 -113°; C5-C6-C8-C9 62°	0.00
2	C1-C2-C3-O4 -113°; C2-C3-O4-H29 49°; C2-C3-C5-C6 -76°; C3-C5-C6-C7 -112°; C5-C6-C8-C9 63°	2.81
3	C1-C2-C3-O4 -7°; C2-C3-O4-H29 -57°; C2-C3-C5-C6 -68°; C3-C5-C6-C7 115°; C5-C6-C8-C9 -66°	3.22
4	C1-C2-C3-O4 -112°; C2-C3-O4-H29 -59°; C2-C3-C5-C6 -68°; C3-C5-C6-C7 -20°; C5-C6-C8-C9 -108°	3.60
5	C1-C2-C3-O4 133°; C2-C3-O4-H29 -69°; C2-C3-C5-C6 173°; C3-C5-C6-C7 -127°; C5-C6-C8-C9 173°; hydrogen bond O21-H···N11 2.02 Å	4.13

C=C[C@H](O)C[C@H](O)[C@]1(NO)COCC[C@@H]1S(C)(=O)=O

conformer	shape	ΔE (kcal/mol)
1	C1-C2-C3-O4 12°; C2-C3-O4-H24 60°; C2-C3-C5-C6 -52°; C3-C5-C6-O7 -49°; C5-C6-O7-H28 -53°; C6 on C8 axial; N9 on C8 equatorial; S16 on C15 equatorial; hydrogen bond O7-H···O19 1.92 Å; hydrogen bond N9-H···O18 2.20 Å	0.00
2	C1-C2-C3-O4 8°; C2-C3-O4-H24 60°; C2-C3-C5-C6 -177°; C3-C5-C6-O7 -75°; C5-C6-O7-H28 41°; hydrogen bond O7-H···O4 1.91 Å; hydrogen bond N9-H···O7 2.25 Å	0.96
3	C1-C2-C3-O4 -126°; C2-C3-O4-H24 -163°; C2-C3-C5-C6 -169°; C3-C5-C6-O7 -63°; C5-C6-O7-H28 154°; hydrogen bond O4-H···O7 1.94 Å; hydrogen bond O7-H···O18 1.92 Å; hydrogen bond O10-H···O7 2.26 Å	2.13
4	C1-C2-C3-O4 1°; C2-C3-O4-H24 -63°; C2-C3-C5-C6 -59°; C3-C5-C6-O7 -57°; C5-C6-O7-H28 147°; hydrogen bond O7-H···O18 1.85 Å; hydrogen bond N9-H···O7 2.24 Å	3.11
5	C1-C2-C3-O4 123°; C2-C3-O4-H24 -49°; C2-C3-C5-C6 -176°; C3-C5-C6-O7 -69°; C5-C6-O7-H28 49°; hydrogen bond O7-H···O4 1.90 Å	3.32

C=C[C@H](O)C[C@H]1CS[C@H](C(=O)NC)C1

conformer	shape	ΔE (kcal/mol)
1	C1-C2-C3-O4 11°; C2-C3-O4-H19 55°; C2-C3-C5-C6 -178°; C3-C5-C6-C7 60°; S8-C9-C10-O11 -180°	0.00
2	C1-C2-C3-O4 -124°; C2-C3-O4-H19 56°; C2-C3-C5-C6 55°; C3-C5-C6-C7 66°; S8-C9-C10-O11 -178°	0.64
3	C1-C2-C3-O4 -118°; C2-C3-O4-H19 56°; C2-C3-C5-C6 -166°; C3-C5-C6-C7 175°; S8-C9-C10-O11 -179°	0.88
4	C1-C2-C3-O4 9°; C2-C3-O4-H19 62°; C2-C3-C5-C6 -164°; C3-C5-C6-C7 173°; S8-C9-C10-O11 -178°	1.00
5	C1-C2-C3-O4 9°; C2-C3-O4-H19 56°; C2-C3-C5-C6 -176°; C3-C5-C6-C7 -82°; S8-C9-C10-O11 -180°	1.41

C=C[C@H](O)C[C@H]1CS[C@@H](C(=O)NC)C1

conformer	shape	ΔE (kcal/mol)
1	C1-C2-C3-O4 -120°; C2-C3-O4-H19 55°; C2-C3-C5-C6 -60°; C3-C5-C6-C7 -180°; S8-C9-C10-O11 -164°	0.00
2	C1-C2-C3-O4 8°; C2-C3-O4-H19 57°; C2-C3-C5-C6 -179°; C3-C5-C6-C7 59°; S8-C9-C10-O11 -162°	0.22
3	C1-C2-C3-O4 -120°; C2-C3-O4-H19 52°; C2-C3-C5-C6 -174°; C3-C5-C6-C7 165°; S8-C9-C10-O11 -163°	0.87
4	C1-C2-C3-O4 9°; C2-C3-O4-H19 56°; C2-C3-C5-C6 -168°; C3-C5-C6-C7 169°; S8-C9-C10-O11 -161°	1.08
5	C1-C2-C3-O4 -126°; C2-C3-O4-H19 -175°; C2-C3-C5-C6 -62°; C3-C5-C6-C7 179°; S8-C9-C10-O11 -163°	1.62

C=C[C@H](O)c1c(C#CC2(CN)CNC2)cnnc1C(F)F

conformer	shape	ΔE (kcal/mol)
1	C1-C2-C3-O4 -3°; C2-C3-O4-H26 -60°; C2-C3-C5-C6 79°; C8-C9-C10-N11 61°; C9-C10-N11-H29 -72°	0.00
2	C1-C2-C3-O4 133°; C2-C3-O4-H26 -60°; C2-C3-C5-C6 75°; C8-C9-C10-N11 -62°; C9-C10-N11-H29 73°	1.40
3	C1-C2-C3-O4 -116°; C2-C3-O4-H26 40°; C2-C3-C5-C6 -88°; C8-C9-C10-N11 57°; C9-C10-N11-H29 -78°	3.21
4	C1-C2-C3-O4 129°; C2-C3-O4-H26 -51°; C2-C3-C5-C6 -88°; C8-C9-C10-N11 -59°; C9-C10-N11-H29 -62°	3.26
5	C1-C2-C3-O4 -120°; C2-C3-O4-H26 35°; C2-C3-C5-C6 -93°; C8-C9-C10-N11 -62°; C9-C10-N11-H29 -171°	4.54